**Bond dissociation enthalpy by substituent (calculated, gas phase, 298.15 K, machine-learned potential, ±0.5 kcal/mol)**

| substituent | molecule | product | bond dissociation enthalpy (kcal/mol) |
| --- | --- | --- | --- |
| mercapto | NCC(O)S | NCC([O])S + [H] | 103.9 |
| chloro | NCC(O)Cl | NCC([O])Cl + [H] | 106.0 |
| H | NCCO | NCC[O] + [H] | 106.6 |
| 4-pyridyl | NCC(O)c1ccncc1 | NCC([O])c1ccncc1 + [H] | 106.9 |
| benzyl | NCC(O)Cc1ccccc1 | NCC([O])Cc1ccccc1 + [H] | 107.4 |
| ethyl | CCC(O)CN | CCC([O])CN + [H] | 107.4 |
| aminomethyl | NCC(O)CN | NCC([O])CN + [H] | 107.6 |
| fluoromethyl | NCC(O)CF | NCC([O])CF + [H] | 107.6 |
| hydroxymethyl | NCC(O)CO | NCC([O])CO + [H] | 108.3 |
| 2-hydroxyethyl | NCC(O)CCO | NCC([O])CCO + [H] | 108.5 |
| methoxycarbonyl | COC(=O)C(O)CN | COC(=O)C([O])CN + [H] | 109.4 |

| substituent | molecule | product | bond dissociation enthalpy (kcal/mol) |
| --- | --- | --- | --- |
| amino | N#Cc1ncccc1N | N#Cc1nc[c]cc1N + [H] | 113.3 |
| acetamido | CC(=O)Nc1cccnc1C#N | CC(=O)Nc1c[c]cnc1C#N + [H] | 113.5 |
| hydroxy | N#Cc1ncccc1O | N#Cc1nc[c]cc1O + [H] | 113.5 |
| methylthio | CSc1cccnc1C#N | CSc1c[c]cnc1C#N + [H] | 113.5 |
| ethyl | CCc1cccnc1C#N | CCc1c[c]cnc1C#N + [H] | 113.5 |
| benzyl | N#Cc1ncccc1Cc1ccccc1 | N#Cc1nc[c]cc1Cc1ccccc1 + [H] | 113.5 |
| methyl | Cc1cccnc1C#N | Cc1c[c]cnc1C#N + [H] | 113.6 |
| phenyl | N#Cc1ncccc1-c1ccccc1 | N#Cc1nc[c]cc1-c1ccccc1 + [H] | 113.6 |
| vinyl | C=Cc1cccnc1C#N | C=Cc1c[c]cnc1C#N + [H] | 113.6 |
| acetoxy | CC(=O)Oc1cccnc1C#N | CC(=O)Oc1c[c]cnc1C#N + [H] | 113.7 |
| fluoro | N#Cc1ncccc1F | N#Cc1nc[c]cc1F + [H] | 113.8 |
| chloro | N#Cc1ncccc1Cl | N#Cc1nc[c]cc1Cl + [H] | 113.8 |
| H | N#Cc1ccccn1 | N#Cc1cc[c]cn1 + [H] | 113.9 |
| acetyl | CC(=O)c1cccnc1C#N | CC(=O)c1c[c]cnc1C#N + [H] | 113.9 |
| ethynyl | C#Cc1cccnc1C#N | C#Cc1c[c]cnc1C#N + [H] | 113.9 |
| carbamoyl | N#Cc1ncccc1C(N)=O | N#Cc1nc[c]cc1C(N)=O + [H] | 114.0 |
| carboxy | N#Cc1ncccc1C(=O)O | N#Cc1nc[c]cc1C(=O)O + [H] | 114.3 |
| methylsulfonyl | CS(=O)(=O)c1cccnc1C#N | CS(=O)(=O)c1c[c]cnc1C#N + [H] | 114.4 |
| trifluoromethyl | N#Cc1ncccc1C(F)(F)F | N#Cc1nc[c]cc1C(F)(F)F + [H] | 114.5 |
| cyano | N#Cc1cccnc1C#N | N#Cc1c[c]cnc1C#N + [H] | 114.6 |

| substituent | molecule | product | bond dissociation enthalpy (kcal/mol) |
| --- | --- | --- | --- |
| ethyl | CCCNC(=O)NCSC | CCCNC([NH])=O + [CH2]SC | 83.7 |
| H | CNC(=O)NCSC | CNC([NH])=O + [CH2]SC | 83.9 |
| isopropyl | CSCNC(=O)NCC(C)C | [CH2]SC + CC(C)CNC([NH])=O | 83.9 |
| methyl | CCNC(=O)NCSC | CCNC([NH])=O + [CH2]SC | 84.0 |
| methylthio | CSCNC(=O)NCSC | [CH2]SC + CSCNC([NH])=O | 84.2 |
| aminomethyl | CSCNC(=O)NCCN | [CH2]SC + [NH]C(=O)NCCN | 84.3 |
| ethynyl | C#CCNC(=O)NCSC | C#CCNC([NH])=O + [CH2]SC | 84.6 |
| carbamoyl | CSCNC(=O)NCC(N)=O | [CH2]SC + [NH]C(=O)NCC(N)=O | 84.8 |
| acetyl | CSCNC(=O)NCC(C)=O | [CH2]SC + CC(=O)CNC([NH])=O | 85.0 |
| mercapto | CSCNC(=O)NCS | [CH2]SC + [NH]C(=O)NCS | 85.1 |
| hydroxymethyl | CSCNC(=O)NCCO | [CH2]SC + [NH]C(=O)NCCO | 85.2 |
| carboxy | CSCNC(=O)NCC(=O)O | [CH2]SC + [NH]C(=O)NCC(=O)O | 85.3 |
| chloro | CSCNC(=O)NCCl | [CH2]SC + [NH]C(=O)NCCl | 85.5 |
| hydroxy | CSCNC(=O)NCO | [CH2]SC + [NH]C(=O)NCO | 85.7 |
| acetoxy | CSCNC(=O)NCOC(C)=O | [CH2]SC + CC(=O)OCNC([NH])=O | 85.8 |
| fluoro | CSCNC(=O)NCF | [CH2]SC + [NH]C(=O)NCF | 85.8 |
| methoxy | COCNC(=O)NCSC | COCNC([NH])=O + [CH2]SC | 85.8 |
| cyano | CSCNC(=O)NCC#N | [CH2]SC + N#CCNC([NH])=O | 85.8 |
| bromo | CSCNC(=O)NCBr | [CH2]SC + [NH]C(=O)NCBr | 86.1 |
| nitro | CSCNC(=O)NC[N+](=O)[O-] | [CH2]SC + [NH]C(=O)NC[N+](=O)[O-] | 87.4 |